Computed effects of one substituent (gas phase, 298.15 K, machine-learned potential, ±0.6 kcal/mol)

Bond dissociation enthalpy

| substituent | molecule | product | bond dissociation enthalpy (kcal/mol) |
| --- | --- | --- | --- |
| ethyl | C#CCNC(=O)NCCC | C#CC[N]C(=O)NCCC + [H] | 101.6 |
| phenyl | C#CCNC(=O)NCc1ccccc1 | C#CC[N]C(=O)NCc1ccccc1 + [H] | 102.1 |
| aminomethyl | C#CCNC(=O)NCCN | C#CC[N]C(=O)NCCN + [H] | 102.3 |
| carbamoyl | C#CCNC(=O)NCC(N)=O | C#CC[N]C(=O)NCC(N)=O + [H] | 102.7 |
| acetyl | C#CCNC(=O)NCC(C)=O | C#CC[N]C(=O)NCC(C)=O + [H] | 102.8 |
| trifluoromethyl | C#CCNC(=O)NCC(F)(F)F | C#CC[N]C(=O)NCC(F)(F)F + [H] | 103.0 |
| hydroxymethyl | C#CCNC(=O)NCCO | C#CC[N]C(=O)NCCO + [H] | 103.4 |
| methoxy | C#CCNC(=O)NCOC | C#CC[N]C(=O)NCOC + [H] | 103.6 |
| hydroxy | C#CCNC(=O)NCO | C#CC[N]C(=O)NCO + [H] | 103.9 |
| acetamido | C#CCNC(=O)NCNC(C)=O | C#CC[N]C(=O)NCNC(C)=O + [H] | 104.0 |
| nitro | C#CCNC(=O)NC[N+](=O)[O-] | C#CC[N]C(=O)NC[N+](=O)[O-] + [H] | 104.5 |
| fluoro | C#CCNC(=O)NCF | C#CC[N]C(=O)NCF + [H] | 105.2 |

| substituent | molecule | product | bond dissociation enthalpy (kcal/mol) |
| --- | --- | --- | --- |
| vinyl | C=Cc1c[nH]c2cc(N)ccc12 | C=CC1=C[N]c2cc(N)ccc21 + [H] | 83.1 |
| acetamido | CC(=O)Nc1c[nH]c2cc(N)ccc12 | CC(=O)NC1=C[N]c2cc(N)ccc21 + [H] | 83.6 |
| mercapto | Nc1ccc2c(S)c[nH]c2c1 | Nc1ccc2c(c1)[N]C=C2S + [H] | 84.1 |
| cyclopropyl | Nc1ccc2c(C3CC3)c[nH]c2c1 | Nc1ccc2c(c1)[N]C=C2C1CC1 + [H] | 84.8 |
| ethynyl | C#Cc1c[nH]c2cc(N)ccc12 | C#CC1=C[N]c2cc(N)ccc21 + [H] | 84.9 |
| chloro | Nc1ccc2c(Cl)c[nH]c2c1 | Nc1ccc2c(c1)[N]C=C2Cl + [H] | 84.9 |
| bromo | Nc1ccc2c(Br)c[nH]c2c1 | Nc1ccc2c(c1)[N]C=C2Br + [H] | 85.2 |
| ethyl | CCc1c[nH]c2cc(N)ccc12 | CCC1=C[N]c2cc(N)ccc21 + [H] | 86.3 |
| benzyl | Nc1ccc2c(Cc3ccccc3)c[nH]c2c1 | Nc1ccc2c(c1)[N]C=C2Cc1ccccc1 + [H] | 86.6 |
| aminomethyl | NCc1c[nH]c2cc(N)ccc12 | NCC1=C[N]c2cc(N)ccc21 + [H] | 86.8 |
| cyano | N#Cc1c[nH]c2cc(N)ccc12 | N#CC1=C[N]c2cc(N)ccc21 + [H] | 87.6 |
| nitro | Nc1ccc2c([N+](=O)[O-])c[nH]c2c1 | Nc1ccc2c(c1)[N]C=C2[N+](=O)[O-] + [H] | 88.3 |

Hydrogenation of the C=O bond with [H][H]

| substituent | molecule | product | reaction enthalpy (kcal/mol) |
| --- | --- | --- | --- |
| cyano | N#CC(C=O)CCF | N#CC(CO)CCF | -20.8 |
| carbamoyl | NC(=O)C(C=O)CCF | NC(=O)C(CO)CCF | -18.8 |
| propynyl | CC#CC(C=O)CCF | CC#CC(CO)CCF | -18.5 |
| mercapto | O=CC(S)CCF | OCC(S)CCF | -17.6 |
| methyl | CC(C=O)CCF | CC(CO)CCF | -16.7 |
| H | O=CCCCF | OCCCCF | -16.1 |
| cyclobutyl | O=CC(CCF)C1CCC1 | OCC(CCF)C1CCC1 | -16.0 |
| dimethylphosphino | CP(C)C(C=O)CCF | CP(C)C(CO)CCF | -15.5 |